**Effects of one substituent, computed (isolated molecules, 298.15 K, ±0.6 kcal/mol)**

Bond dissociation enthalpy

substituent: molecule; product; bond dissociation enthalpy (kcal/mol)
bromo: CC(CBr)CC1CC1; C[C](CBr)CC1CC1 + [H]; 92.6
mercapto: CC(CS)CC1CC1; C[C](CS)CC1CC1 + [H]; 95.1
chloro: CC(CCl)CC1CC1; C[C](CCl)CC1CC1 + [H]; 95.1
methylsulfonyl: CC(CC1CC1)CS(C)(=O)=O; C[C](CC1CC1)CS(C)(=O)=O + [H]; 95.2
tert-butyl: CC(CC1CC1)CC(C)(C)C; C[C](CC1CC1)CC(C)(C)C + [H]; 95.2
methylthio: CSCC(C)CC1CC1; CSC[C](C)CC1CC1 + [H]; 95.4
dimethylamino: CC(CC1CC1)CN(C)C; C[C](CC1CC1)CN(C)C + [H]; 95.9
aminomethyl: CC(CCN)CC1CC1; C[C](CCN)CC1CC1 + [H]; 96.3
hydroxymethyl: CC(CCO)CC1CC1; C[C](CCO)CC1CC1 + [H]; 96.3
trifluoromethyl: CC(CC1CC1)CC(F)(F)F; C[C](CC1CC1)CC(F)(F)F + [H]; 96.4
isopropyl: CC(C)CC(C)CC1CC1; C[C](CC(C)C)CC1CC1 + [H]; 96.6
nitro: CC(CC1CC1)C[N+](=O)[O-]; C[C](CC1CC1)C[N+](=O)[O-] + [H]; 96.6
ethyl: CCCC(C)CC1CC1; CCC[C](C)CC1CC1 + [H]; 96.7
acetyl: CC(=O)CC(C)CC1CC1; C[C](CC(C)=O)CC1CC1 + [H]; 96.8
carbamoyl: CC(CC(N)=O)CC1CC1; C[C](CC(N)=O)CC1CC1 + [H]; 96.8
acetamido: CC(=O)NCC(C)CC1CC1; C[C](CNC(C)=O)CC1CC1 + [H]; 96.8
amino: CC(CN)CC1CC1; C[C](CN)CC1CC1 + [H]; 96.8
methyl: CCC(C)CC1CC1; CC[C](C)CC1CC1 + [H]; 96.9
H: CC(C)CC1CC1; C[C](C)CC1CC1 + [H]; 97.0
formyl: CC(CC=O)CC1CC1; C[C](CC=O)CC1CC1 + [H]; 97.0
hydroxy: CC(CO)CC1CC1; C[C](CO)CC1CC1 + [H]; 97.0
cyclopropyl: CC(CC1CC1)CC1CC1; C[C](CC1CC1)CC1CC1 + [H]; 97.1
fluoro: CC(CF)CC1CC1; C[C](CF)CC1CC1 + [H]; 97.1
carboxy: CC(CC(=O)O)CC1CC1; C[C](CC(=O)O)CC1CC1 + [H]; 97.3
vinyl: C=CCC(C)CC1CC1; C=CC[C](C)CC1CC1 + [H]; 97.3
phenyl: CC(Cc1ccccc1)CC1CC1; C[C](Cc1ccccc1)CC1CC1 + [H]; 97.3
methoxycarbonyl: COC(=O)CC(C)CC1CC1; COC(=O)C[C](C)CC1CC1 + [H]; 97.4
acetoxy: CC(=O)OCC(C)CC1CC1; C[C](COC(C)=O)CC1CC1 + [H]; 97.6
cyano: CC(CC#N)CC1CC1; C[C](CC#N)CC1CC1 + [H]; 97.7
methoxy: COCC(C)CC1CC1; COC[C](C)CC1CC1 + [H]; 97.7
benzyl: CC(CCc1ccccc1)CC1CC1; C[C](CCc1ccccc1)CC1CC1 + [H]; 97.8
ethynyl: C#CCC(C)CC1CC1; C#CC[C](C)CC1CC1 + [H]; 98.1

Deprotonation enthalpy

substituent: molecule; product; deprotonation enthalpy (kcal/mol)
nitro: NC(=O)CC(N)C[N+](=O)[O-]; NC(=O)CC(N)[CH-][N+](=O)[O-]; 342.5
formyl: NC(=O)CC(N)CC=O; NC(=O)CC(N)[CH-]C=O; 346.8
acetyl: CC(=O)CC(N)CC(N)=O; CC(=O)[CH-]C(N)CC(N)=O; 352.5
carboxy: NC(=O)CC(N)CC(=O)O; NC(=O)CC(N)[CH-]C(=O)O; 357.2
methoxycarbonyl: COC(=O)CC(N)CC(N)=O; COC(=O)[CH-]C(N)CC(N)=O; 358.0
methylsulfonyl: CS(=O)(=O)CC(N)CC(N)=O; CS(=O)(=O)[CH-]C(N)CC(N)=O; 358.1
cyano: N#CCC(N)CC(N)=O; N#C[CH-]C(N)CC(N)=O; 363.1

Proton affinity

substituent: molecule; product; proton affinity (kcal/mol)
formyl: COc1ccc(CPC=O)cc1; COc1ccc(C[PH2+]C=O)cc1; 204.7
trifluoromethoxy: COc1ccc(CPOC(F)(F)F)cc1; COc1ccc(C[PH2+]OC(F)(F)F)cc1; 208.0
acetyl: COc1ccc(CPC(C)=O)cc1; COc1ccc(C[PH2+]C(C)=O)cc1; 211.0
H: COc1ccc(CP)cc1; COc1ccc(C[PH3+])cc1; 211.4
propynyl: CC#CPCc1ccc(OC)cc1; CC#C[PH2+]Cc1ccc(OC)cc1; 220.7
2-thienyl: COc1ccc(CPc2cccs2)cc1; COc1ccc(C[PH2+]c2cccs2)cc1; 221.3
trimethylsilyl: COc1ccc(CP[Si](C)(C)C)cc1; COc1ccc(C[PH2+][Si](C)(C)C)cc1; 228.9